Conformers of CN[C@H]1CCC[C@](Cl)(C(F)(F)F)c2nc(S(N)(=O)=O)oc2C1 (calculated, isolated molecules, atoms numbered as in the SMILES, hydrogens last, from a machine-learned potential, ±0.1 kcal/mol)

{"conformer": "1", "shape": "C1-N2-C3-C4 173°; C6-C7-C9-F10 56°; N14-C15-S16-N17 -4°; C15-S16-N17-H34 -66°", "energy_above_the_lowest_kcal_per_mol": 0.00}
{"conformer": "2", "shape": "C1-N2-C3-C4 74°; C6-C7-C9-F10 -59°; N14-C15-S16-N17 5°; C15-S16-N17-H34 67°", "energy_above_the_lowest_kcal_per_mol": 1.40}
{"conformer": "3", "shape": "C1-N2-C3-C4 175°; C6-C7-C9-F10 -59°; N14-C15-S16-N17 7°; C15-S16-N17-H34 67°", "energy_above_the_lowest_kcal_per_mol": 2.52}
{"conformer": "4", "shape": "C1-N2-C3-C4 61°; C6-C7-C9-F10 178°; N14-C15-S16-N17 -102°; C15-S16-N17-H34 109°", "energy_above_the_lowest_kcal_per_mol": 3.23}